Heats of reaction, calculated (isolated molecules, 298.15 K, machine-learned potential, ±4 kJ/mol)

reaction,type,heat of reaction (kJ/mol)
COC(=O)c1cccc(CCC(C)(C)C)c1 + O (water) ⇌ CC(C)(C)CCc1cccc(C(=O)O)c1 + CO (methanol),hydrolysis of the C(=O)-O bond,20
COC(=O)c1cccc(CCC(C)=O)c1 + ClCl (chlorine) ⇌ COC(=O)c1ccc(Cl)c(CCC(C)=O)c1 + Cl (hydrogen chloride),chlorination of the aromatic ring,-125
COC(=O)c1cccc(CCC(N)=O)c1 + O[N+](=O)[O-] (nitric acid) ⇌ COC(=O)c1cc(CCC(N)=O)cc([N+](=O)[O-])c1 + O (water),nitration of the aromatic ring with nitric acid,-124